Conformers (computed, isolated molecules, atoms numbered as in the SMILES, hydrogens last, from a machine-learned potential, ±0.1 kcal/mol)

O=[N+]([O-])c1ccc(C/N=C/S)cc1:

conformer,shape,relative energy (kcal/mol)
1,O1-N2-C4-C5 -180°; C6-C7-C8-N9 -37°; C7-C8-N9-C10 -125°; N9-C10-S11-H19 0°,0.00
2,O1-N2-C4-C5 180°; C6-C7-C8-N9 -74°; C7-C8-N9-C10 -119°; N9-C10-S11-H19 -1°,0.28
3,O1-N2-C4-C5 0°; C6-C7-C8-N9 -142°; C7-C8-N9-C10 124°; N9-C10-S11-H19 180°,0.75
4,O1-N2-C4-C5 0°; C6-C7-C8-N9 -90°; C7-C8-N9-C10 -180°; N9-C10-S11-H19 0°,2.49

O=[N+]([O-])c1ccc(C/N=C\c2cccs2)cc1:

conformer,shape,relative energy (kcal/mol)
1,O1-N2-C4-C5 -180°; C6-C7-C8-N9 -3°; C7-C8-N9-C10 178°; N9-C10-C11-C12 3°,0.00
2,O1-N2-C4-C5 179°; C6-C7-C8-N9 172°; C7-C8-N9-C10 -96°; N9-C10-C11-C12 31°,0.32
3,O1-N2-C4-C5 177°; C6-C7-C8-N9 -21°; C7-C8-N9-C10 -96°; N9-C10-C11-C12 29°,0.39

O=[N+]([O-])c1ccc(C/N=C/c2ccncc2)cc1:

conformer,shape,relative energy (kcal/mol)
1,O1-N2-C4-C5 0°; C6-C7-C8-N9 11°; C7-C8-N9-C10 -124°; N9-C10-C11-C12 -178°,0.00
2,O1-N2-C4-C5 0°; C6-C7-C8-N9 133°; C7-C8-N9-C10 -123°; N9-C10-C11-C12 179°,0.06
3,O1-N2-C4-C5 -1°; C6-C7-C8-N9 -51°; C7-C8-N9-C10 -124°; N9-C10-C11-C12 179°,0.07
4,O1-N2-C4-C5 0°; C6-C7-C8-N9 -53°; C7-C8-N9-C10 119°; N9-C10-C11-C12 179°,0.39

O=[N+]([O-])c1ccc(C/N=C\c2ccncc2)cc1:

conformer,shape,relative energy (kcal/mol)
1,O1-N2-C4-C5 179°; C6-C7-C8-N9 -157°; C7-C8-N9-C10 105°; N9-C10-C11-C12 137°,0.00
2,O1-N2-C4-C5 2°; C6-C7-C8-N9 150°; C7-C8-N9-C10 -108°; N9-C10-C11-C12 -133°,0.01
3,O1-N2-C4-C5 0°; C6-C7-C8-N9 158°; C7-C8-N9-C10 -150°; N9-C10-C11-C12 -39°,0.31

OB(O)/C=N/CB(O)O:

conformer,shape,relative energy (kcal/mol)
1,H10-O1-B2-O3 -179°; O1-B2-O3-H11 0°; O1-B2-C4-N5 4°; C4-N5-C6-B7 -124°; N5-C6-B7-O8 -9°; hydrogen bond O8-H···N5 2.29 Å,0.00
2,H10-O1-B2-O3 -179°; O1-B2-O3-H11 -180°; O1-B2-C4-N5 4°; C4-N5-C6-B7 -125°; N5-C6-B7-O8 -11°; hydrogen bond O8-H···N5 2.30 Å,2.62
3,H10-O1-B2-O3 0°; O1-B2-O3-H11 -180°; O1-B2-C4-N5 -179°; C4-N5-C6-B7 100°; N5-C6-B7-O8 155°; hydrogen bond O3-H···N5 2.27 Å,3.39
4,H10-O1-B2-O3 180°; O1-B2-O3-H11 0°; O1-B2-C4-N5 0°; C4-N5-C6-B7 -103°; N5-C6-B7-O8 -154°; hydrogen bond O1-H···N5 2.26 Å,5.55

OB(O)/C=N/C[C@H]1CO1:

conformer,shape,relative energy (kcal/mol)
1,H10-O1-B2-O3 0°; O1-B2-O3-H11 -180°; O1-B2-C4-N5 -180°; C4-N5-C6-C7 -123°; N5-C6-C7-C8 98°; hydrogen bond O3-H···N5 2.28 Å,0.00
2,H10-O1-B2-O3 0°; O1-B2-O3-H11 -180°; O1-B2-C4-N5 -180°; C4-N5-C6-C7 120°; N5-C6-C7-C8 89°; hydrogen bond O3-H···N5 2.28 Å,0.24
3,H10-O1-B2-O3 180°; O1-B2-O3-H11 -180°; O1-B2-C4-N5 -180°; C4-N5-C6-C7 -124°; N5-C6-C7-C8 99°; hydrogen bond O3-H···N5 2.28 Å,2.82